Geometry, calculated (isolated molecules, Å, at the energy minimum)

**COc1cnnc(S[C@@H]2CCC[C@@H](/C=N\O)CC[C@@H]2OC)n1, C14H22N4O3S**

44
COc1cnnc(S[C@@H]2CCC[C@@H](/C=N\O)CC[C@@H]2OC)n1 C14H22N4O3S
H -0.0979 -3.8499 1.1893
N 0.2293 1.8806 -3.7060
H -1.8716 0.0496 2.6317
H -2.6004 -2.6194 1.7982
C 0.4238 -1.0998 2.6631
C -0.0482 -3.5057 2.2169
H 0.7794 3.7050 -6.8775
C 1.1233 1.4956 -4.5754
H -0.5664 3.0164 -5.9228
C 0.3213 0.6468 0.7020
C -0.6622 -2.1892 2.5946
C -2.2773 0.4136 0.5641
H 2.0311 -0.3464 1.4810
O 0.6207 -3.8290 4.3047
H -1.0574 -2.2968 3.6067
O 1.3142 2.1588 -5.7100
H -0.7807 -0.5645 -0.6712
H -1.4768 -2.0198 0.6157
H 0.6427 4.0368 -5.1259
H 1.7431 2.6865 1.4324
O -0.0254 1.6354 1.6552
C -1.8185 -1.8745 1.6436
H 1.0747 -4.5408 4.7601
H -3.0275 0.0989 -0.1647
H -2.5094 1.4442 0.8370
C 1.1011 2.2719 2.2155
N 0.8755 0.0269 -2.3345
N 1.7951 -0.3480 -3.2486
C 0.9810 -0.6002 1.3273
H 1.2420 -1.5111 3.2544
H -3.4341 -0.5051 2.0967
C 1.9287 0.3544 -4.3459
S -1.0679 1.6327 -1.4678
H 0.0435 -0.2464 3.2251
H 0.7334 3.0793 2.8424
C 0.1472 1.0999 -2.6020
H 1.0761 1.0643 0.0275
N 0.5686 -4.3175 2.9852
H 0.9876 -1.3864 0.5684
C -0.9231 0.3804 -0.1525
H 1.6927 1.5871 2.8291
C 0.4808 3.3071 -5.9149
H 2.6701 0.0356 -5.0633
C -2.3820 -0.4574 1.8152

Rotational constants (GHz): 0.502, 0.121, 0.112

**COc1cnnc(S[C@@H]2CCC[C@H](/C=N/O)CC[C@@H]2OC)n1, C14H22N4O3S**

44
COc1cnnc(S[C@@H]2CCC[C@H](/C=N/O)CC[C@@H]2OC)n1 C14H22N4O3S
H -0.4837 3.9250 2.5250
H -3.8130 0.9086 -5.1486
N 3.4375 -2.5551 2.7280
H 0.3705 -1.4561 3.2189
S -1.4246 1.2436 -1.1169
N -1.7973 0.4059 -3.5448
H 4.7941 -3.6773 3.3417
H 0.6168 2.2831 0.6082
O -1.2851 2.3705 1.3919
H -1.0479 -2.6856 1.5701
H -0.6967 -2.3158 -5.1510
C -2.9795 0.9293 -5.8459
H 0.6321 2.1335 3.0784
C -0.3693 -1.9023 1.2252
C -1.1652 0.0786 -2.3914
C -0.4661 0.4782 0.2321
H 4.1529 -0.8526 1.8603
C 1.8751 0.5305 2.4446
N -0.2610 -1.8616 -3.1993
H 0.0562 -2.2565 0.2826
H 0.4285 0.0915 -0.2489
C 0.5189 1.2248 2.4842
N -0.4231 -0.9967 -2.1759
C 1.9213 -0.8797 1.8233
H -0.5617 4.2059 0.7697
C 3.2783 -1.4407 2.1372
H -2.0127 -1.0039 0.2328
H -0.2082 0.6097 3.0137
H -2.0491 4.2023 1.7421
H 2.2194 0.4411 3.4782
C -1.6267 -0.4461 -4.5179
C 0.7593 -1.7858 2.2520
C -0.8392 -1.6093 -4.3469
H -2.3758 1.8121 -5.6534
C -1.2251 -0.6729 0.9091
H 1.8990 -0.7825 0.7337
H 2.6021 1.1701 1.9351
C -1.0712 3.7455 1.6210
O -2.1862 -0.2565 -5.7081
H -3.3318 0.9169 -6.8703
H -1.7317 -0.2996 1.8018
H 1.1499 -2.7882 2.4168
C -0.0872 1.6389 1.1514
O 4.8073 -2.8207 2.9101

Rotational constants (GHz): 0.373, 0.136, 0.107

**COc1cnnc2c1C[C@@H](F)C[C@@H](NNCO)C2, C11H17FN4O2**

35
COc1cnnc2c1C[C@@H](F)C[C@@H](NNCO)C2 C11H17FN4O2
H -1.1321 -1.8634 -3.4161
H 2.3110 -0.7262 0.9070
H 2.3175 0.9040 0.2429
H -0.0178 2.5688 -2.0189
C -0.4461 0.0100 -2.5516
H -2.2299 1.1823 -4.9814
H -2.6659 -0.2467 -4.0197
H 1.2785 1.0446 2.3877
H -0.9039 1.9046 1.9444
N 1.0015 -1.5201 2.8359
H -1.1790 0.7937 0.6180
C 1.6751 0.0666 0.5219
O -1.0326 0.8771 -3.3997
H -1.2493 -0.2949 -5.1022
H 1.2331 -2.7771 4.4405
H -1.3968 -2.0756 3.8062
H 1.1622 -2.2748 2.1755
C -1.8403 0.3316 -4.4343
H 0.7406 3.1482 0.5535
O -0.7246 -2.7391 3.9787
H -0.5351 -1.0889 1.6212
C -0.5566 -1.3839 -2.6389
C 0.9081 -0.4174 -0.6646
N 0.7514 -1.7393 -0.7792
C -0.4191 1.4136 1.1024
C 0.5097 -2.0517 4.0766
C 0.3138 0.5219 -1.5129
C 0.7024 0.5168 1.6268
C 0.5031 1.9891 -1.2611
F -1.1335 3.2686 -0.1174
N 0.0146 -2.2181 -1.7765
C -0.0010 2.4810 0.1109
H 1.5650 2.2225 -1.3534
H 0.4271 -1.2235 4.7802
N 0.0488 -0.6043 2.2974

Rotational constants (GHz): 0.626, 0.268, 0.216

**COc1cnnc2c1CCC[C@@H]2S(N)(=O)=O, C9H13N3O3S**

29
COc1cnnc2c1CCC[C@@H]2S(N)(=O)=O C9H13N3O3S
C 0.3249 -0.0716 -1.8720
H -1.1270 2.2977 0.3591
H 1.2117 0.1216 -2.4760
O -1.0848 -2.2182 -1.3791
H 2.0286 -0.4751 3.0481
S -0.2208 -1.7153 -2.3979
C -0.7577 0.9672 -2.1615
H -0.2825 1.9515 -2.1411
C -1.3317 1.2271 0.2614
C 1.6011 -0.3401 2.0665
C 0.1700 0.8201 4.1669
H -2.0645 0.9904 1.0321
N 1.8531 -0.7935 -0.1666
H -2.3334 -0.0691 -1.1320
H 1.6796 -2.4508 -3.2333
H -1.1404 0.8091 -3.1680
C -0.0612 0.4835 0.5596
H -0.5518 1.3368 4.7888
H 1.6547 -2.5365 -1.5588
O -0.2985 0.9643 2.8317
N 1.1184 -2.6459 -2.4156
C 0.4198 0.3731 1.8599
O -0.6593 -1.6043 -3.7528
N 2.2870 -0.9077 1.0763
C 0.7212 -0.1213 -0.4202
H -2.6483 1.6412 -1.3854
H 1.1519 1.2777 4.2859
C -1.8746 0.9189 -1.1276
H 0.2144 -0.2309 4.4516

Rotational constants (GHz): 0.967, 0.350, 0.290

**COc1cnncc1OC(F)(F)F, C6H5F3N2O2**

18
COc1cnncc1OC(F)(F)F C6H5F3N2O2
F 3.3006 1.5936 -0.6858
O 1.1631 1.4441 -0.4559
O 0.0251 -0.9270 -1.1658
C -0.5987 -2.1554 -1.5255
N -2.2386 0.1741 1.4830
C 2.3551 1.1856 0.1332
C -0.5562 1.7024 1.2165
C -1.7067 -0.5687 0.5149
C -0.5422 -0.2233 -0.1815
F 2.4869 1.8298 1.2928
H -0.0025 -2.5564 -2.3364
H -0.5955 -2.8502 -0.6862
H -1.6197 -1.9881 -1.8670
F 2.5237 -0.1093 0.3831
C 0.0461 0.9685 0.2102
H -0.1269 2.6416 1.5354
H -2.2447 -1.4781 0.2935
N -1.6687 1.3168 1.8415

Rotational constants (GHz): 1.229, 0.656, 0.471

**COc1cnncc1OC[C@@H]1CC[C@@H]1CC/C=N/O, C13H19N3O3**

38
COc1cnncc1OC[C@@H]1CC[C@@H]1CC/C=N/O C13H19N3O3
H -3.3803 2.3038 -0.8929
H -3.2725 0.5325 -0.8539
H 1.3322 2.0776 -1.2248
H 0.0857 -2.8785 -3.5220
C -0.7592 -1.8780 0.6255
H -1.0800 0.6063 -1.9893
H 1.1485 -3.6839 -2.3462
H 0.8637 0.7150 -0.2313
H 5.6241 2.9121 1.1630
C -0.7542 -2.2935 1.9511
C -0.6816 2.1760 -0.5176
C 2.7991 2.0263 1.1205
H -1.5624 2.2095 -2.5941
O -0.3284 -2.4217 -1.6117
C 1.4037 2.4924 0.8810
H -2.1234 2.3159 1.2042
H -0.7703 3.2654 -0.5319
C 0.1244 -3.3775 -2.5605
C -1.4646 0.3209 1.1482
O 4.9902 2.1981 1.2563
H -0.5261 -4.2523 -2.5738
N 3.7666 2.8472 1.0209
C -1.7775 1.6175 0.4407
H 0.8046 2.2884 1.7734
H 1.4143 3.5726 0.7362
C -2.7036 1.4578 -0.7914
C -1.4666 1.5840 -1.7092
N 0.0086 -4.4007 1.4521
H -0.6294 0.4404 1.8448
H 2.9927 0.9807 1.3542
H -1.0600 -1.6334 2.7487
H -2.3396 -0.0171 1.7111
O -1.1246 -0.6663 0.1739
C 0.7729 1.7992 -0.3280
N -0.3815 -3.5169 2.3484
H 0.3645 -4.8448 -0.5079
C 0.0304 -4.0622 0.1563
C -0.3400 -2.8129 -0.3241

Rotational constants (GHz): 0.401, 0.222, 0.182